## Isomers, calculated (isolated molecules, 298.15 K)

### C9H12FN3O3S (±0.012 eV)

isomer	relative enthalpy (eV)
CCO[C@]1(NC(=O)c2conn2)C[C@@H](F)CS1	0.000
CCO[C@]1(NC(=O)c2conn2)C[C@H](F)CS1	0.042

### C9H19P (±0.009 eV)

isomer	relative enthalpy (eV)
C/C(=C\C(C)(C)C)P(C)C	0.000
C/C(=C/C(C)(C)C)P(C)C	0.013

### C16H13NO (±0.03 eV)

isomer	relative enthalpy (eV)
CC(=O)c1cccc(Cc2ccc(C#N)cc2)c1	0.000
Nc1ccc(-c2ccc(-c3ccccc3)o2)cc1	0.087
Cc1ccc(-c2ccc(-c3ccncc3)o2)cc1	0.294
c1ccc(Oc2ccc(-c3ccccc3)[nH]2)cc1	0.489

### C10H15F (±0.009 eV)

isomer	relative enthalpy (eV)
F[C@H]1CCC=C[C@@H]1C1CCC1	0.000
F[C@H]1CCC=C[C@H]1C1CCC1	0.016